# Computed geometry (isolated molecules, Å, at the energy minimum)

17
C6H9NO
H 2.5282 2.5391 -0.6136
C 0.9814 1.1766 -1.3975
O 0.8767 2.4986 -1.9464
C 2.1541 2.0509 -1.5048
C -0.3204 -0.1640 0.2258
H 0.3502 1.7989 0.5917
C -1.6743 -2.5228 1.1495
H -0.9106 0.5539 2.1809
H 0.8707 0.3838 -2.1287
H -2.0669 -3.3407 1.7457
C 0.3131 0.9688 -0.1064
H -2.3593 -2.3528 0.3165
C -0.9634 -0.3174 1.5300
H -0.7072 -2.8264 0.7437
N -1.5812 -1.3353 1.9887
H 2.8754 1.8681 -2.2906
H -0.3665 -0.9793 -0.4846

Structure: C/N=C\C=C\[C@@H]1CO1

19
C6H11NO
C -1.1501 -2.3952 1.9708
H -0.0612 -2.3223 2.0063
H -1.4705 -3.0691 2.7592
H 2.9996 2.4313 -1.0547
H -1.4332 -2.8316 1.0109
N -1.7776 -1.0962 2.1806
H 2.7895 0.6705 -1.1769
H 0.7641 -0.1409 -2.0413
O 1.2566 1.8640 -1.8953
C 0.2861 0.8363 -1.9040
C -0.7001 -0.2336 0.1392
H -1.0473 1.7601 -0.4148
H 1.9068 1.5870 0.0628
H -0.1910 -1.1597 -0.0972
C -0.5470 0.8284 -0.6610
C 2.2865 1.6182 -0.9609
C -1.5443 -0.1715 1.3329
H -0.3421 1.0358 -2.7718
H -2.0250 0.7885 1.5150

Structure: C/N=C\C=C\COC